One bond to hydrogen stretched or pressed: calculated positions (Å) and forces (eV/Å, ±0.009); atoms in the order of the SMILES, hydrogens last

molecule,bond,relaxed length (Å),length (Å),"force on H, away from its neighbour (eV/Å)",energy above the relaxed shape (eV)
CC(=O)O[C@H]1CO[C@H](OS(=O)(=O)O)C1,C14–H23,1.09,1.41,-4.62,1.02
CS(=O)(=O)C/C(O)=C\Br,C1–H11,1.08,1.00,3.79,0.15
C=CCNC(=O)CCCO,C9–H21,1.09,1.31,-3.90,0.52
C=C[C@H](N)OC/C=C/C(F)(F)F,N4–H17,1.00,0.88,8.03,0.43
C=CC[C@H]1CC[C@@H]1C(=O)O,O10–H22,0.96,1.25,-5.65,1.13
CS(=O)(=O)[C@H]1N[C@@H]1S,C1–H11,1.09,1.19,-2.74,0.16

# CC(=O)O[C@H]1CO[C@H](OS(=O)(=O)O)C1

C1: at (-4.05, 0.31, 0.48); force (0.00, 0.00, 0.01)
C2: at (-2.89, -0.15, -0.35); force (-0.04, 0.00, -0.04)
O3: at (-2.90, -0.32, -1.54); force (0.01, 0.00, 0.01)
O4: at (-1.80, -0.37, 0.41); force (0.05, 0.00, 0.08)
C5: at (-0.64, -0.83, -0.29); force (0.10, -0.17, -0.16)
C6: at (0.03, 0.30, -1.04); force (-0.04, -0.03, -0.02)
O7: at (0.85, 0.95, -0.04); force (-0.02, -0.05, 0.05)
C8: at (1.39, -0.07, 0.75); force (0.19, -0.27, -0.15)
O9: at (2.61, -0.57, 0.15); force (0.05, 0.06, 0.00)
S10: at (3.82, 0.45, 0.07); force (0.01, -0.04, -0.07)
O11: at (4.92, -0.27, -0.41); force (-0.01, 0.01, 0.01)
O12: at (3.85, 1.19, 1.27); force (0.01, 0.04, 0.06)
O13: at (3.35, 1.39, -1.10); force (0.03, -0.01, -0.01)
C14: at (0.40, -1.22, 0.75); force (1.75, -3.24, -0.97)
H15: at (-4.28, -0.43, 1.24); force (0.00, 0.00, 0.00)
H16: at (-3.78, 1.24, 0.98); force (0.00, 0.00, 0.00)
H17: at (-4.91, 0.47, -0.16); force (0.01, 0.00, 0.00)
H18: at (-0.93, -1.64, -0.96); force (-0.01, 0.02, 0.01)
H19: at (0.66, -0.09, -1.84); force (0.01, 0.00, 0.00)
H20: at (-0.66, 1.04, -1.44); force (0.01, -0.02, 0.01)
H21: at (1.64, 0.36, 1.72); force (-0.02, -0.01, 0.04)
H22: at (2.49, 1.75, -0.85); force (-0.02, 0.01, 0.00)
H23: at (1.06, -2.42, 0.41); force (-2.15, 3.93, 1.13)
H24: at (-0.07, -1.34, 1.73); force (0.09, -0.25, 0.00)

# CS(=O)(=O)C/C(O)=C\Br

C1: at (-0.69, 1.78, -0.32); force (0.01, -3.41, -1.09)
S2: at (0.94, 1.18, -0.01); force (0.01, -0.10, 0.00)
O3: at (1.16, 1.21, 1.42); force (-0.01, 0.02, -0.01)
O4: at (1.86, 1.84, -0.88); force (0.00, 0.02, -0.01)
C5: at (0.87, -0.54, -0.46); force (0.03, 0.00, 0.00)
C6: at (-0.04, -1.32, 0.44); force (0.02, 0.01, 0.02)
O7: at (0.35, -1.43, 1.74); force (0.01, 0.00, 0.00)
C8: at (-1.16, -1.93, 0.06); force (-0.04, -0.02, -0.02)
Br9: at (-1.79, -1.94, -1.72); force (0.00, 0.00, 0.01)
H10: at (-1.40, 1.19, 0.25); force (0.00, -0.07, -0.02)
H11: at (-0.69, 2.73, -0.02); force (-0.03, 3.61, 1.14)
H12: at (-0.89, 1.71, -1.39); force (0.00, -0.07, -0.01)
H13: at (1.90, -0.88, -0.36); force (-0.01, 0.00, 0.00)
H14: at (0.57, -0.60, -1.51); force (-0.01, 0.00, 0.00)
H15: at (0.79, -0.60, 1.99); force (0.00, 0.00, 0.00)
H16: at (-1.77, -2.49, 0.75); force (0.01, 0.01, -0.01)

# C=CCNC(=O)CCCO

C1: at (-2.82, -1.97, -1.52); force (-0.04, -0.02, 0.00)
C2: at (-1.67, -1.31, -1.44); force (0.03, 0.04, 0.00)
C3: at (-0.36, -1.96, -1.13); force (0.00, -0.01, 0.00)
N4: at (0.26, -1.40, 0.06); force (0.00, 0.00, 0.00)
C5: at (1.05, -0.31, 0.00); force (0.00, -0.02, -0.01)
O6: at (1.38, 0.20, -1.07); force (0.00, 0.01, 0.01)
C7: at (1.48, 0.28, 1.32); force (0.00, -0.01, -0.05)
C8: at (0.62, 1.49, 1.72); force (-0.07, 0.20, 0.12)
C9: at (0.46, 2.50, 0.59); force (-1.08, 2.87, 1.18)
O10: at (1.69, 2.84, -0.01); force (-0.23, 0.10, 0.21)
H11: at (-2.87, -3.04, -1.37); force (0.00, 0.00, 0.00)
H12: at (-3.75, -1.47, -1.75); force (0.01, 0.00, 0.00)
H13: at (-1.65, -0.23, -1.59); force (0.00, -0.01, 0.00)
H14: at (0.34, -1.79, -1.95); force (0.00, 0.00, 0.00)
H15: at (-0.49, -3.03, -0.99); force (0.00, 0.01, 0.00)
H16: at (-0.07, -1.70, 0.96); force (0.00, 0.00, 0.00)
H17: at (1.45, -0.47, 2.11); force (-0.01, 0.01, 0.01)
H18: at (2.51, 0.60, 1.20); force (0.02, 0.00, 0.00)
H19: at (-0.37, 1.16, 2.03); force (0.02, 0.02, -0.02)
H20: at (1.09, 1.97, 2.58); force (0.00, -0.02, -0.02)
H21: at (-0.04, 3.61, 1.07); force (1.47, -3.31, -1.44)
H22: at (-0.24, 2.12, -0.16); force (-0.07, 0.18, 0.05)
H23: at (1.90, 2.10, -0.60); force (-0.04, -0.04, -0.04)

# C=C[C@H](N)OC/C=C/C(F)(F)F

C1: at (-0.05, 3.20, -1.26); force (-0.03, -0.02, 0.01)
C2: at (-0.11, 2.58, -0.08); force (0.04, 0.02, 0.02)
C3: at (-1.11, 1.52, 0.25); force (-0.16, 0.02, -0.10)
N4: at (-1.77, 1.83, 1.48); force (-5.13, -1.00, -5.76)
O5: at (-0.46, 0.24, 0.36); force (-0.01, 0.01, 0.02)
C6: at (-0.07, -0.29, -0.88); force (0.01, -0.03, 0.01)
C7: at (0.56, -1.63, -0.69); force (-0.02, 0.03, -0.02)
C8: at (0.73, -2.20, 0.50); force (0.02, -0.03, 0.01)
C9: at (1.37, -3.54, 0.65); force (0.01, 0.01, -0.03)
F10: at (2.46, -3.48, 1.43); force (0.00, 0.00, 0.00)
F11: at (1.74, -4.08, -0.51); force (-0.01, 0.01, 0.01)
F12: at (0.53, -4.41, 1.24); force (-0.01, -0.01, 0.01)
H13: at (0.69, 3.95, -1.46); force (0.01, 0.01, 0.00)
H14: at (-0.77, 2.98, -2.04); force (0.01, 0.01, 0.01)
H15: at (0.62, 2.80, 0.70); force (-0.01, 0.00, -0.02)
H16: at (-1.86, 1.45, -0.55); force (0.02, 0.00, -0.02)
H17: at (-1.18, 1.91, 2.13); force (5.32, 0.90, 5.95)
H18: at (-2.41, 1.08, 1.73); force (-0.07, 0.06, -0.11)
H19: at (0.65, 0.37, -1.38); force (0.00, 0.01, 0.00)
H20: at (-0.94, -0.39, -1.54); force (0.00, 0.01, 0.01)
H21: at (0.88, -2.14, -1.59); force (0.01, 0.00, 0.00)
H22: at (0.43, -1.73, 1.42); force (-0.01, 0.01, 0.01)

# C=CC[C@H]1CC[C@@H]1C(=O)O

C1: at (1.43, 2.36, -1.73); force (0.00, -0.02, -0.02)
C2: at (1.35, 1.36, -0.85); force (0.00, -0.01, 0.01)
C3: at (0.97, -0.04, -1.20); force (0.02, -0.01, 0.04)
C4: at (-0.31, -0.48, -0.51); force (-0.01, 0.04, -0.01)
C5: at (-0.74, -1.96, -0.57); force (0.06, -0.02, 0.01)
C6: at (-1.22, -1.83, 0.88); force (-0.06, 0.01, 0.03)
C7: at (-0.31, -0.60, 1.04); force (0.13, -0.04, -0.03)
C8: at (-0.86, 0.57, 1.80); force (-0.05, 0.60, 0.45)
O9: at (-2.00, 0.94, 1.76); force (-0.22, -0.06, -0.11)
O10: at (0.08, 1.21, 2.53); force (-2.17, 3.95, 2.25)
H11: at (1.24, 2.19, -2.79); force (0.00, 0.00, 0.01)
H12: at (1.69, 3.36, -1.43); force (0.00, 0.01, 0.00)
H13: at (1.54, 1.57, 0.19); force (-0.01, 0.00, -0.01)
H14: at (0.85, -0.14, -2.28); force (-0.01, 0.00, -0.02)
H15: at (1.77, -0.73, -0.90); force (-0.01, 0.01, -0.01)
H16: at (-1.15, 0.16, -0.81); force (0.00, 0.00, 0.00)
H17: at (-1.46, -2.25, -1.33); force (-0.01, 0.00, 0.00)
H18: at (0.14, -2.61, -0.64); force (-0.02, 0.01, 0.00)
H19: at (-1.05, -2.66, 1.56); force (0.00, 0.00, -0.01)
H20: at (-2.27, -1.52, 0.93); force (0.02, -0.01, 0.00)
H21: at (0.68, -0.86, 1.40); force (0.01, -0.02, 0.00)
H22: at (-0.50, 2.18, 3.07); force (2.32, -4.46, -2.60)

# CS(=O)(=O)[C@H]1N[C@@H]1S

C1: at (-0.17, -1.19, 1.98); force (-1.05, 2.13, 0.74)
S2: at (0.91, -0.85, 0.63); force (-0.07, 0.12, 0.01)
O3: at (1.82, 0.19, 1.04); force (0.03, 0.00, -0.01)
O4: at (1.40, -2.08, 0.09); force (0.00, -0.03, 0.02)
C5: at (-0.19, -0.17, -0.59); force (0.02, -0.02, 0.03)
N6: at (-0.87, 1.06, -0.18); force (0.00, 0.00, 0.01)
C7: at (0.17, 1.13, -1.20); force (0.01, 0.02, -0.02)
S8: at (-0.25, 1.30, -2.92); force (0.00, 0.02, -0.01)
H9: at (0.46, -1.60, 2.77); force (-0.02, 0.06, 0.04)
H10: at (-0.90, -1.93, 1.67); force (-0.06, 0.05, 0.01)
H11: at (-0.68, -0.17, 2.33); force (1.16, -2.34, -0.82)
H12: at (-0.70, -0.92, -1.17); force (0.00, 0.00, -0.01)
H13: at (-1.78, 1.08, -0.63); force (-0.01, 0.00, -0.01)
H14: at (1.08, 1.61, -0.87); force (0.00, 0.00, 0.00)
H15: at (-0.36, 2.63, -2.90); force (0.00, -0.01, 0.00)